# Computed bond lengths and angles of OCCC[C@@H]1CO1 (isolated molecules, atoms numbered as in the SMILES, hydrogens last)

| bond | length (Å) |
| --- | --- |
| O1-C2 | 1.416 |
| C2-C3 | 1.524 |
| C3-C4 | 1.528 |
| C4-C5 | 1.499 |
| C5-C6 | 1.460 |
| C6-O7 | 1.433 |
| O7-C5 | 1.441 |
| O1-H8 | 0.963 |
| C2-H9 | 1.089 |
| C2-H10 | 1.093 |
| C3-H11 | 1.094 |
| C3-H12 | 1.091 |
| C4-H13 | 1.091 |
| C4-H14 | 1.092 |
| C5-H15 | 1.086 |
| C6-H16 | 1.082 |
| C6-H17 | 1.083 |

| angle | value (degrees) |
| --- | --- |
| O1-C2-C3 | 112.7 |
| C2-C3-C4 | 113.2 |
| C3-C4-C5 | 113.0 |
| C4-C5-C6 | 121.6 |
| C4-C5-O7 | 115.6 |
| C6-C5-O7 | 59.2 |
| C5-C6-O7 | 59.7 |
| C6-O7-C5 | 61.1 |